## Computed reaction enthalpies from bond strengths (gas phase, 298.15 K, bond dissociation enthalpies in kJ/mol, from a machine-learned potential, ±1.9 kJ/mol)

C=CC(O)O + ammonia, N -> C=C(N)C(O)O + hydrogen, [H][H]: ΔH 38 kJ/mol
  broken: C-H in C=CC(O)O 464, N-H in ammonia, N 449
  formed: C-N in C=C(N)C(O)O 440, H-H in hydrogen, [H][H] 435

C=CC(O)OC(C)=O + hydrogen chloride, Cl -> C=CC(O)Cl + acetic acid, CC(=O)O: ΔH 14 kJ/mol
  broken: C-O in C=CC(O)OC(C)=O 323, Cl-H in hydrogen chloride, Cl 431
  formed: C-Cl in C=CC(O)Cl 283, O-H in acetic acid, CC(=O)O 457